**Reaction enthalpies from bond strengths (calculated, gas phase, 298.15 K, bond dissociation enthalpies in kJ/mol, from a machine-learned potential, ±1.8 kJ/mol)**

C=NCC + CCl -> C=NCCC + Cl: ΔH -31 kJ/mol
  broken: C-H in C=NCC 428, C-Cl in CCl 350
  formed: C-C in C=NCCC 378, H-Cl in Cl 431

C=NCC(=C)C + CCl -> C + C=NC(Cl)C(=C)C: ΔH -34 kJ/mol
  broken: H-C in C=NCC(=C)C 320, C-Cl in CCl 350
  formed: H-C in C 438, C-Cl in C=NC(Cl)C(=C)C 266

C=NCC(=O)O + [H][H] -> CC(=O)O + C=N: ΔH -61 kJ/mol
  broken: C-N in C=NCC(=O)O 284, H-H in [H][H] 435
  formed: C-H in CC(=O)O 413, N-H in C=N 367

C=NCC(C)(C)C + O -> CC(C)(C)CO + C=N: ΔH 44 kJ/mol
  broken: C-N in C=NCC(C)(C)C 312, O-H in O 496
  formed: C-O in CC(C)(C)CO 397, N-H in C=N 367